Geometry, computed (gas phase, Å, at the energy minimum)

CS(=O)(=O)[C@@]1(CCC(F)(F)F)CS[C@@]2(/C=N/O)CCC[C@@H]12, C12H18F3NO3S2

Rotational constants (GHz): 0.320, 0.228, 0.172

39
C12H18F3NO3S2
C 1.74 2.73 1.08
S 0.78 2.30 -0.34
O 1.56 2.68 -1.48
O -0.53 2.86 -0.16
C 0.63 0.49 -0.43
C 0.18 0.19 -1.87
C -1.17 0.79 -2.28
C -1.67 0.16 -3.55
F -2.83 0.69 -3.94
F -0.80 0.30 -4.56
F -1.87 -1.16 -3.41
C 2.03 -0.13 -0.23
S 2.17 -0.59 1.50
C 0.45 -1.19 1.48
C 0.47 -2.58 0.92
N 0.01 -2.84 -0.24
O 0.19 -4.19 -0.56
C -0.20 -1.15 2.88
C -1.51 -0.40 2.66
C -1.13 0.66 1.63
C -0.33 -0.17 0.60
H 1.27 2.38 1.99
H 1.77 3.81 1.05
H 2.75 2.32 0.99
H 0.12 -0.90 -1.93
H 0.95 0.52 -2.56
H -1.93 0.63 -1.52
H -1.10 1.86 -2.46
H 2.83 0.54 -0.52
H 2.10 -1.03 -0.85
H 0.93 -3.37 1.52
H -0.22 -4.25 -1.42
H -0.34 -2.15 3.29
H 0.44 -0.59 3.57
H -1.91 0.03 3.58
H -2.27 -1.07 2.25
H -0.51 1.41 2.10
H -1.97 1.17 1.18
H -1.06 -0.74 0.03

CS(=O)(=O)[C@@]1(CCC(F)(F)F)CS[C@]2(/C=N/O)CCC[C@H]12, C12H18F3NO3S2

Rotational constants (GHz): 0.396, 0.186, 0.160

39
C12H18F3NO3S2
C -2.41 -0.69 2.00
S -1.44 0.77 1.71
O -0.94 1.19 2.99
O -2.24 1.67 0.92
C -0.04 0.27 0.68
C 0.89 1.50 0.58
C 1.81 1.73 1.77
C 2.61 2.99 1.59
F 3.45 3.19 2.61
F 1.83 4.08 1.50
F 3.35 2.95 0.47
C 0.66 -0.96 1.26
S 1.76 -1.50 -0.07
C 0.38 -1.30 -1.26
C -0.29 -2.64 -1.34
N -1.44 -2.86 -0.84
O -1.79 -4.21 -1.00
C 0.81 -0.82 -2.65
C -0.37 0.04 -3.10
C -0.70 0.84 -1.84
C -0.57 -0.18 -0.70
H -3.32 -0.31 2.44
H -1.89 -1.33 2.71
H -2.62 -1.22 1.07
H 0.27 2.38 0.41
H 1.51 1.36 -0.30
H 2.53 0.93 1.87
H 1.25 1.83 2.70
H 1.23 -0.76 2.17
H -0.05 -1.76 1.46
H 0.27 -3.45 -1.81
H -2.68 -4.24 -0.64
H 1.70 -0.19 -2.55
H 1.05 -1.64 -3.32
H -0.14 0.66 -3.96
H -1.22 -0.61 -3.36
H 0.02 1.65 -1.74
H -1.69 1.29 -1.85
H -1.54 -0.65 -0.56

CO[C@H]1CC[C@](C(C)=O)([C@@H](N)Cl)CC1, C10H18ClNO2

Rotational constants (GHz): 0.995, 0.405, 0.385

32
C10H18ClNO2
C 0.40 3.37 1.56
O -0.43 2.31 1.15
C -0.32 2.00 -0.24
C 1.01 1.34 -0.57
C 1.16 0.01 0.15
C 0.02 -0.97 -0.18
C 0.26 -2.24 0.65
C -0.76 -2.68 1.66
O 1.30 -2.85 0.51
C 0.08 -1.37 -1.67
N 1.36 -1.75 -2.11
Cl -1.21 -2.72 -1.93
C -1.32 -0.28 0.13
C -1.47 1.07 -0.56
H 0.25 4.25 0.94
H 0.13 3.60 2.59
H 1.46 3.10 1.53
H -0.42 2.93 -0.81
H 1.84 2.00 -0.31
H 1.07 1.19 -1.65
H 1.14 0.19 1.23
H 2.12 -0.46 -0.09
H -1.72 -2.83 1.17
H -0.90 -1.92 2.42
H -0.43 -3.61 2.12
H -0.31 -0.59 -2.31
H 1.36 -2.06 -3.07
H 1.76 -2.46 -1.50
H -2.15 -0.93 -0.14
H -1.37 -0.11 1.21
H -2.40 1.54 -0.24
H -1.54 0.95 -1.64

CCO[C@@H]1C[C@@H]2CCN[C@@H](C=O)[C@H]2S1, C10H17NO2S

Rotational constants (GHz): 1.386, 0.331, 0.294

31
C10H17NO2S
C -2.17 -4.30 0.90
C -1.85 -2.91 1.39
O -1.60 -2.09 0.26
C -1.31 -0.77 0.60
C -1.28 0.06 -0.69
C -0.15 1.07 -0.59
C 0.28 1.74 -1.89
C 1.48 2.63 -1.61
N 2.57 1.85 -1.01
C 2.21 1.22 0.25
C 1.99 2.19 1.40
O 2.26 3.37 1.33
C 1.02 0.30 -0.02
S 0.33 -0.56 1.42
H -2.35 -4.96 1.74
H -3.06 -4.29 0.27
H -1.34 -4.70 0.32
H -2.68 -2.50 1.97
H -0.96 -2.92 2.03
H -2.05 -0.40 1.31
H -1.07 -0.64 -1.50
H -2.25 0.52 -0.88
H -0.43 1.85 0.13
H -0.54 2.34 -2.31
H 0.55 0.98 -2.62
H 1.16 3.46 -0.97
H 1.86 3.06 -2.54
H 3.36 2.46 -0.85
H 3.06 0.60 0.57
H 1.60 1.76 2.34
H 1.35 -0.44 -0.75